Calculated conformers (gas phase, atoms numbered as in the SMILES, hydrogens last, ±0.1 kcal/mol)

O[C@H](c1ccccc1)[C@H]1CC[C@@H]2CCC[C@H]2CS1:

{"conformer": "1", "shape": "H19-O1-C2-C3 171°; O1-C2-C3-C4 134°; O1-C2-C9-C10 178°", "delta_e_kcal_per_mol": 0.00}
{"conformer": "2", "shape": "H19-O1-C2-C3 153°; O1-C2-C3-C4 130°; O1-C2-C9-C10 -180°", "delta_e_kcal_per_mol": 0.84}
{"conformer": "3", "shape": "H19-O1-C2-C3 74°; O1-C2-C3-C4 -11°; O1-C2-C9-C10 -70°", "delta_e_kcal_per_mol": 1.00}
{"conformer": "4", "shape": "H19-O1-C2-C3 -56°; O1-C2-C3-C4 -31°; O1-C2-C9-C10 62°", "delta_e_kcal_per_mol": 1.19}
{"conformer": "5", "shape": "H19-O1-C2-C3 -52°; O1-C2-C3-C4 145°; O1-C2-C9-C10 62°", "delta_e_kcal_per_mol": 1.89}

CCn1nnc2cccc(SC(C)=O)c21:

{"conformer": "1", "shape": "C1-C2-N3-N4 -96°; C9-C10-S11-C12 -107°; C10-S11-C12-C13 173°", "delta_e_kcal_per_mol": 0.00}
{"conformer": "2", "shape": "C1-C2-N3-N4 96°; C9-C10-S11-C12 108°; C10-S11-C12-C13 -173°", "delta_e_kcal_per_mol": 0.06}
{"conformer": "3", "shape": "C1-C2-N3-N4 96°; C9-C10-S11-C12 108°; C10-S11-C12-C13 -179°", "delta_e_kcal_per_mol": 0.08}
{"conformer": "4", "shape": "C1-C2-N3-N4 -9°; C9-C10-S11-C12 -109°; C10-S11-C12-C13 180°", "delta_e_kcal_per_mol": 1.43}
{"conformer": "5", "shape": "C1-C2-N3-N4 8°; C9-C10-S11-C12 108°; C10-S11-C12-C13 -176°", "delta_e_kcal_per_mol": 1.53}

CO[C@H]1CNC[C@](C)(CCS(=O)(=O)Nc2nnc[nH]2)C1:

{"conformer": "1", "shape": "C1-O2-C3-C4 78°; C6-C7-C9-C10 -180°; C7-C9-C10-S11 174°; C9-C10-S11-O12 54°; C10-S11-N14-C15 -55°; O2 on C3 axial; C8 on C7 axial; C9 on C7 equatorial", "delta_e_kcal_per_mol": 0.00}
{"conformer": "2", "shape": "C1-O2-C3-C4 168°; C6-C7-C9-C10 178°; C7-C9-C10-S11 179°; C9-C10-S11-O12 -55°; C10-S11-N14-C15 57°; O2 on C3 axial; C8 on C7 axial; C9 on C7 equatorial", "delta_e_kcal_per_mol": 0.45}
{"conformer": "3", "shape": "C1-O2-C3-C4 170°; C6-C7-C9-C10 58°; C7-C9-C10-S11 175°; C9-C10-S11-O12 -57°; C10-S11-N14-C15 57°; O2 on C3 axial; C8 on C7 axial; C9 on C7 equatorial", "delta_e_kcal_per_mol": 0.73}
{"conformer": "4", "shape": "C1-O2-C3-C4 80°; C6-C7-C9-C10 65°; C7-C9-C10-S11 -176°; C9-C10-S11-O12 -171°; C10-S11-N14-C15 -58°; O2 on C3 axial; C8 on C7 axial; C9 on C7 equatorial", "delta_e_kcal_per_mol": 1.07}
{"conformer": "5", "shape": "C1-O2-C3-C4 170°; C6-C7-C9-C10 64°; C7-C9-C10-S11 -176°; C9-C10-S11-O12 -176°; C10-S11-N14-C15 71°; O2 on C3 axial; C8 on C7 axial; C9 on C7 equatorial; hydrogen bond N19-H···O13 2.21 Å", "delta_e_kcal_per_mol": 1.18}

CC(=O)Oc1nccc(C(C)C)n1:

{"conformer": "1", "shape": "C1-C2-O4-C5 -180°; C2-O4-C5-N6 93°; C8-C9-C10-C11 -120°", "delta_e_kcal_per_mol": 0.00}
{"conformer": "2", "shape": "C1-C2-O4-C5 180°; C2-O4-C5-N6 93°; C8-C9-C10-C11 60°", "delta_e_kcal_per_mol": 0.89}
{"conformer": "3", "shape": "C1-C2-O4-C5 -30°; C2-O4-C5-N6 -39°; C8-C9-C10-C11 -119°", "delta_e_kcal_per_mol": 3.40}
{"conformer": "4", "shape": "C1-C2-O4-C5 32°; C2-O4-C5-N6 -142°; C8-C9-C10-C11 -115°", "delta_e_kcal_per_mol": 3.40}
{"conformer": "5", "shape": "C1-C2-O4-C5 -30°; C2-O4-C5-N6 -40°; C8-C9-C10-C11 -63°", "delta_e_kcal_per_mol": 4.30}

NC/C(=N/O)Oc1ccccc1:

{"conformer": "1", "shape": "H13-N1-C2-C3 53°; N1-C2-C3-N4 -6°; C3-N4-O5-H17 -179°; C2-C3-O6-C7 122°; C3-O6-C7-C8 -21°", "delta_e_kcal_per_mol": 0.00}
{"conformer": "2", "shape": "H13-N1-C2-C3 -68°; N1-C2-C3-N4 -123°; C3-N4-O5-H17 -179°; C2-C3-O6-C7 -128°; C3-O6-C7-C8 -149°", "delta_e_kcal_per_mol": 0.30}
{"conformer": "3", "shape": "H13-N1-C2-C3 57°; N1-C2-C3-N4 0°; C3-N4-O5-H17 180°; C2-C3-O6-C7 0°; C3-O6-C7-C8 -92°", "delta_e_kcal_per_mol": 0.76}
{"conformer": "4", "shape": "H13-N1-C2-C3 57°; N1-C2-C3-N4 0°; C3-N4-O5-H17 0°; C2-C3-O6-C7 0°; C3-O6-C7-C8 -92°", "delta_e_kcal_per_mol": 1.25}

NC/C(=N\O)Oc1ccccc1:

{"conformer": "1", "shape": "H13-N1-C2-C3 57°; N1-C2-C3-N4 -70°; C3-N4-O5-H17 -178°; C2-C3-O6-C7 -178°; C3-O6-C7-C8 -86°", "delta_e_kcal_per_mol": 0.00}
{"conformer": "2", "shape": "H13-N1-C2-C3 58°; N1-C2-C3-N4 -180°; C3-N4-O5-H17 180°; C2-C3-O6-C7 -180°; C3-O6-C7-C8 -92°", "delta_e_kcal_per_mol": 0.60}
{"conformer": "3", "shape": "H13-N1-C2-C3 -174°; N1-C2-C3-N4 -71°; C3-N4-O5-H17 -179°; C2-C3-O6-C7 -176°; C3-O6-C7-C8 -101°", "delta_e_kcal_per_mol": 0.87}
{"conformer": "4", "shape": "H13-N1-C2-C3 179°; N1-C2-C3-N4 -130°; C3-N4-O5-H17 177°; C2-C3-O6-C7 -174°; C3-O6-C7-C8 78°", "delta_e_kcal_per_mol": 1.14}
{"conformer": "5", "shape": "H13-N1-C2-C3 55°; N1-C2-C3-N4 -64°; C3-N4-O5-H17 -177°; C2-C3-O6-C7 -58°; C3-O6-C7-C8 -40°", "delta_e_kcal_per_mol": 1.67}